Computed bond dissociation enthalpy by substituent (gas phase, 298.15 K, from a machine-learned potential, ±0.5 kcal/mol)

| substituent | molecule | product | bond dissociation enthalpy (kcal/mol) |
| --- | --- | --- | --- |
| amino | CN(Cc1ccc(N)cc1)C(=O)CN | CN(Cc1ccc(N)cc1)C(=O)[CH]N + [H] | 81.3 |
| vinyl | C=CCC(=O)N(C)Cc1ccc(N)cc1 | C=C[CH]C(=O)N(C)Cc1ccc(N)cc1 + [H] | 82.7 |
| mercapto | CN(Cc1ccc(N)cc1)C(=O)CS | CN(Cc1ccc(N)cc1)C(=O)[CH]S + [H] | 84.6 |
| chloro | CN(Cc1ccc(N)cc1)C(=O)CCl | CN(Cc1ccc(N)cc1)C(=O)[CH]Cl + [H] | 94.1 |
| ethyl | CCCC(=O)N(C)Cc1ccc(N)cc1 | CC[CH]C(=O)N(C)Cc1ccc(N)cc1 + [H] | 94.6 |
| nitro | CN(Cc1ccc(N)cc1)C(=O)C[N+](=O)[O-] | CN(Cc1ccc(N)cc1)C(=O)[CH][N+](=O)[O-] + [H] | 97.0 |
| H | CC(=O)N(C)Cc1ccc(N)cc1 | [CH2]C(=O)N(C)Cc1ccc(N)cc1 + [H] | 99.0 |

| substituent | molecule | product | bond dissociation enthalpy (kcal/mol) |
| --- | --- | --- | --- |
| mercapto | O=C(O)CS(=O)(=O)NCS | O=C(O)C[S](=O)=O + [NH]CS | 75.5 |
| carbamoyl | NC(=O)CNS(=O)(=O)CC(=O)O | [NH]CC(N)=O + O=C(O)C[S](=O)=O | 76.1 |
| methylsulfonyl | CS(=O)(=O)CNS(=O)(=O)CC(=O)O | CS(=O)(=O)C[NH] + O=C(O)C[S](=O)=O | 77.0 |
| hydroxymethyl | O=C(O)CS(=O)(=O)NCCO | O=C(O)C[S](=O)=O + [NH]CCO | 77.3 |
| tert-butyl | CC(C)(C)CNS(=O)(=O)CC(=O)O | CC(C)(C)C[NH] + O=C(O)C[S](=O)=O | 78.0 |
| chloro | O=C(O)CS(=O)(=O)NCCl | O=C(O)C[S](=O)=O + [NH]CCl | 78.3 |
| aminomethyl | NCCNS(=O)(=O)CC(=O)O | [NH]CCN + O=C(O)C[S](=O)=O | 78.6 |
| phenyl | O=C(O)CS(=O)(=O)NCc1ccccc1 | O=C(O)C[S](=O)=O + [NH]Cc1ccccc1 | 79.7 |